Bond dissociation enthalpies, computed (isolated molecules, 298.15 K, some bonds left out, ±2 kJ/mol)

**Nc1ccc(BCC(F)(F)F)cc1**

| bond | radicals formed | bond dissociation enthalpy (kJ/mol) |
| --- | --- | --- |
| N-H | [NH]c1ccc(BCC(F)(F)F)cc1 + [H] (hydrogen atom) | 392 |
| C-C | [CH2]Bc1ccc(N)cc1 + F[C](F)F | 397 |
| C-H | Nc1ccc(B[CH]C(F)(F)F)cc1 + [H] (hydrogen atom) | 405 |
| B-H | Nc1ccc([B]CC(F)(F)F)cc1 + [H] (hydrogen atom) | 442 |
| C-N | [NH2] (amino radical) + FC(F)(F)CBc1cc[c]cc1 | 447 |
| C-B | [BH]c1ccc(N)cc1 + [CH2]C(F)(F)F | 451 |
| C-H | Nc1c[c]c(BCC(F)(F)F)cc1 + [H] (hydrogen atom) | 465 |
| C-H | Nc1[c]cc(BCC(F)(F)F)cc1 + [H] (hydrogen atom) | 474 |
| C-B | Nc1cc[c]cc1 + [BH]CC(F)(F)F | 520 |
| C-F | Nc1ccc(BC[C](F)F)cc1 + [F] (fluorine atom) | 536 |

**Nc1ccc(BCCF)cc1**

| bond | radicals formed | bond dissociation enthalpy (kJ/mol) |
| --- | --- | --- |
| C-C | [CH2]Bc1ccc(N)cc1 + [CH2]F | 353 |
| C-H | Nc1ccc(B[CH]CF)cc1 + [H] (hydrogen atom) | 383 |
| N-H | [NH]c1ccc(BCCF)cc1 + [H] (hydrogen atom) | 389 |
| C-H | Nc1ccc(BC[CH]F)cc1 + [H] (hydrogen atom) | 408 |
| C-B | [BH]c1ccc(N)cc1 + [CH2]CF | 435 |
| B-H | Nc1ccc([B]CCF)cc1 + [H] (hydrogen atom) | 437 |
| C-N | [NH2] (amino radical) + FCCBc1cc[c]cc1 | 445 |
| C-H | Nc1c[c]c(BCCF)cc1 + [H] (hydrogen atom) | 467 |
| C-H | Nc1[c]cc(BCCF)cc1 + [H] (hydrogen atom) | 473 |
| C-B | Nc1cc[c]cc1 + [BH]CCF | 512 |

**Nc1ccc(BCOC(F)(F)F)cc1**

| bond | radicals formed | bond dissociation enthalpy (kJ/mol) |
| --- | --- | --- |
| C-H | Nc1ccc(B[CH]OC(F)(F)F)cc1 + [H] (hydrogen atom) | 364 |
| C-O | [CH2]Bc1ccc(N)cc1 + [O]C(F)(F)F | 378 |
| N-H | [NH]c1ccc(BCOC(F)(F)F)cc1 + [H] (hydrogen atom) | 393 |
| C-O | Nc1ccc(BC[O])cc1 + F[C](F)F | 422 |
| C-B | [BH]c1ccc(N)cc1 + [CH2]OC(F)(F)F | 433 |
| B-H | Nc1ccc([B]COC(F)(F)F)cc1 + [H] (hydrogen atom) | 439 |
| C-N | [NH2] (amino radical) + FC(F)(F)OCBc1cc[c]cc1 | 447 |
| C-H | Nc1c[c]c(BCOC(F)(F)F)cc1 + [H] (hydrogen atom) | 468 |
| C-H | Nc1[c]cc(BCOC(F)(F)F)cc1 + [H] (hydrogen atom) | 474 |
| C-B | Nc1cc[c]cc1 + [BH]COC(F)(F)F | 522 |
| C-F | Nc1ccc(BCO[C](F)F)cc1 + [F] (fluorine atom) | 541 |

**Nc1ccc(CB[SiH3])cc1**

| bond | radicals formed | bond dissociation enthalpy (kJ/mol) |
| --- | --- | --- |
| C-H | Nc1ccc([CH]B[SiH3])cc1 + [H] (hydrogen atom) | 337 |
| Si-H | Nc1ccc(CB[SiH2])cc1 + [H] (hydrogen atom) | 348 |
| B-Si | [BH]Cc1ccc(N)cc1 + [SiH3] | 369 |
| N-H | [NH]c1ccc(CB[SiH3])cc1 + [H] (hydrogen atom) | 382 |
| C-C | Nc1cc[c]cc1 + [CH2]B[SiH3] | 408 |
| B-H | Nc1ccc(C[B][SiH3])cc1 + [H] (hydrogen atom) | 418 |
| C-N | [NH2] (amino radical) + [SiH3]BCc1cc[c]cc1 | 442 |
| C-H | Nc1c[c]c(CB[SiH3])cc1 + [H] (hydrogen atom) | 473 |
| C-H | Nc1[c]cc(CB[SiH3])cc1 + [H] (hydrogen atom) | 475 |

**Nc1ccc(CBc2ccncc2)cc1**

| bond | radicals formed | bond dissociation enthalpy (kJ/mol) |
| --- | --- | --- |
| C-H | Nc1ccc([CH]Bc2ccncc2)cc1 + [H] (hydrogen atom) | 325 |
| N-H | [NH]c1ccc(CBc2ccncc2)cc1 + [H] (hydrogen atom) | 377 |
| C-B | [CH2]c1ccc(N)cc1 + [BH]c1ccncc1 | 385 |
| C-C | Nc1cc[c]cc1 + [CH2]Bc1ccncc1 | 402 |
| B-H | Nc1ccc(C[B]c2ccncc2)cc1 + [H] (hydrogen atom) | 431 |
| C-N | [NH2] (amino radical) + B(Cc1cc[c]cc1)c1ccncc1 | 437 |
| C-H | Nc1ccc(CBc2c[c]ncc2)cc1 + [H] (hydrogen atom) | 448 |
| C-H | Nc1ccc(CBc2[c]cncc2)cc1 + [H] (hydrogen atom) | 467 |
| C-H | Nc1c[c]c(CBc2ccncc2)cc1 + [H] (hydrogen atom) | 472 |
| C-H | Nc1[c]cc(CBc2ccncc2)cc1 + [H] (hydrogen atom) | 474 |
| C-B | [BH]Cc1ccc(N)cc1 + [c]1ccncc1 | 488 |

**O=C(O)BCCc1ccccc1**

| bond | radicals formed | bond dissociation enthalpy (kJ/mol) |
| --- | --- | --- |
| C-C | [CH2]BC(=O)O + [CH2]c1ccccc1 (benzyl radical) | 287 |
| C-H | O=C(O)BC[CH]c1ccccc1 + [H] (hydrogen atom) | 338 |
| C-O | O=[C]BCCc1ccccc1 + [OH] (hydroxyl radical) | 339 |
| C-H | O=C(O)B[CH]Cc1ccccc1 + [H] (hydrogen atom) | 371 |
| C-B | O=[C]O + [BH]CCc1ccccc1 | 419 |
| C-B | [BH]C(=O)O + [CH2]Cc1ccccc1 | 427 |
| B-H | O=C(O)[B]CCc1ccccc1 + [H] (hydrogen atom) | 427 |
| C-H | O=C(O)BCCc1c[c]ccc1 + [H] (hydrogen atom) | 471 |
| C-H | O=C(O)BCCc1[c]cccc1 + [H] (hydrogen atom) | 471 |
| C-H | O=C(O)BCCc1cc[c]cc1 + [H] (hydrogen atom) | 473 |